## Calculated bonds broken and formed (isolated molecules, 298.15 K, bond dissociation enthalpies in kcal/mol, from a machine-learned potential, ±0.5 kcal/mol)

NCc1ccc(F)s1 + S (hydrogen sulfide) → Fc1ccc(S)s1 + CN (methylamine)
Broken: C-C in NCc1ccc(F)s1 101.1, S-H in S (hydrogen sulfide) 90.9
Formed: C-S in Fc1ccc(S)s1 92.3, C-H in CN (methylamine) 92.7
ΔH = 192.0 - 185.0 = 7.0 kcal/mol